## Computed reaction enthalpies from bond strengths (isolated molecules, 298.15 K, bond dissociation enthalpies in kJ/mol, machine-learned potential, ±2 kJ/mol)

NCOc1cccc(C2CC2)c1 + C → COc1cccc(C2CC2)c1 + CN; broken O-C in NCOc1cccc(C2CC2)c1 267, C-H in C 438; formed O-C in COc1cccc(C2CC2)c1 271, C-H in CN 388; ΔH 705 - 659 = 46 kJ/mol